**Calculated conformers (isolated molecules, atoms numbered as in the SMILES, hydrogens last, from a machine-learned potential, ±0.4 kJ/mol)**

CC#CC1=C[C@H](C(N)=O)C1

| conformer | shape | energy above the lowest (kJ/mol) |
| --- | --- | --- |
| 1 | C5-C6-C7-N8 -22°; C6-C7-N8-H16 -172° | 0.0 |
| 2 | C5-C6-C7-N8 -22°; C6-C7-N8-H16 -4° | 0.0 |

COC/C=C/C=C/NC(C)=O

| conformer | shape | energy above the lowest (kJ/mol) |
| --- | --- | --- |
| 1 | C1-O2-C3-C4 -177°; O2-C3-C4-C5 -125°; C4-C5-C6-C7 179°; C6-C7-N8-C9 179°; C7-N8-C9-C10 -179° | 0.0 |
| 2 | C1-O2-C3-C4 -180°; O2-C3-C4-C5 0°; C4-C5-C6-C7 180°; C6-C7-N8-C9 179°; C7-N8-C9-C10 -178° | 0.1 |
| 3 | C1-O2-C3-C4 81°; O2-C3-C4-C5 10°; C4-C5-C6-C7 179°; C6-C7-N8-C9 -180°; C7-N8-C9-C10 177° | 2.3 |
| 4 | C1-O2-C3-C4 -72°; O2-C3-C4-C5 -114°; C4-C5-C6-C7 179°; C6-C7-N8-C9 179°; C7-N8-C9-C10 178° | 5.0 |
| 5 | C1-O2-C3-C4 -176°; O2-C3-C4-C5 -124°; C4-C5-C6-C7 -180°; C6-C7-N8-C9 180°; C7-N8-C9-C10 -1° | 5.8 |

COC/C=C\C=C\NC(C)=O

| conformer | shape | energy above the lowest (kJ/mol) |
| --- | --- | --- |
| 1 | C1-O2-C3-C4 -71°; O2-C3-C4-C5 120°; C4-C5-C6-C7 179°; C6-C7-N8-C9 179°; C7-N8-C9-C10 -178° | 0.0 |
| 2 | C1-O2-C3-C4 -66°; O2-C3-C4-C5 -39°; C4-C5-C6-C7 179°; C6-C7-N8-C9 179°; C7-N8-C9-C10 -179° | 1.2 |
| 3 | C1-O2-C3-C4 177°; O2-C3-C4-C5 129°; C4-C5-C6-C7 -180°; C6-C7-N8-C9 -180°; C7-N8-C9-C10 178° | 1.9 |
| 4 | C1-O2-C3-C4 -71°; O2-C3-C4-C5 120°; C4-C5-C6-C7 180°; C6-C7-N8-C9 179°; C7-N8-C9-C10 1° | 5.5 |
| 5 | C1-O2-C3-C4 -178°; O2-C3-C4-C5 -130°; C4-C5-C6-C7 180°; C6-C7-N8-C9 180°; C7-N8-C9-C10 0° | 6.9 |

CC(=O)CCO/C=C/S(C)(=O)=O

| conformer | shape | energy above the lowest (kJ/mol) |
| --- | --- | --- |
| 1 | C1-C2-C4-C5 157°; C2-C4-C5-O6 -72°; C4-C5-O6-C7 177°; C5-O6-C7-C8 0°; C7-C8-S9-C10 110° | 0.0 |
| 2 | C1-C2-C4-C5 -178°; C2-C4-C5-O6 179°; C4-C5-O6-C7 179°; C5-O6-C7-C8 0°; C7-C8-S9-C10 -110° | 0.5 |
| 3 | C1-C2-C4-C5 -151°; C2-C4-C5-O6 76°; C4-C5-O6-C7 -111°; C5-O6-C7-C8 5°; C7-C8-S9-C10 -111° | 7.8 |
| 4 | C1-C2-C4-C5 179°; C2-C4-C5-O6 178°; C4-C5-O6-C7 178°; C5-O6-C7-C8 179°; C7-C8-S9-C10 111° | 8.7 |

CC(=O)CCO/C=C\S(C)(=O)=O

| conformer | shape | energy above the lowest (kJ/mol) |
| --- | --- | --- |
| 1 | C1-C2-C4-C5 156°; C2-C4-C5-O6 -75°; C4-C5-O6-C7 89°; C5-O6-C7-C8 -143°; C7-C8-S9-C10 -68° | 0.0 |
| 2 | C1-C2-C4-C5 -165°; C2-C4-C5-O6 68°; C4-C5-O6-C7 87°; C5-O6-C7-C8 -138°; C7-C8-S9-C10 -61° | 3.4 |
| 3 | C1-C2-C4-C5 -161°; C2-C4-C5-O6 66°; C4-C5-O6-C7 178°; C5-O6-C7-C8 167°; C7-C8-S9-C10 -64° | 9.3 |
| 4 | C1-C2-C4-C5 -173°; C2-C4-C5-O6 176°; C4-C5-O6-C7 79°; C5-O6-C7-C8 -143°; C7-C8-S9-C10 -67° | 11.4 |

FC(F)/C=C/COC(F)(F)F

| conformer | shape | energy above the lowest (kJ/mol) |
| --- | --- | --- |
| 1 | F1-C2-C4-C5 -121°; C4-C5-C6-O7 0°; C5-C6-O7-C8 -180°; C6-O7-C8-F9 60° | 0.0 |
| 2 | F1-C2-C4-C5 125°; C4-C5-C6-O7 129°; C5-C6-O7-C8 175°; C6-O7-C8-F9 -61° | 1.7 |
| 3 | F1-C2-C4-C5 6°; C4-C5-C6-O7 1°; C5-C6-O7-C8 -108°; C6-O7-C8-F9 -64° | 3.3 |
| 4 | F1-C2-C4-C5 -125°; C4-C5-C6-O7 -134°; C5-C6-O7-C8 87°; C6-O7-C8-F9 61° | 4.3 |